# Conformers, computed (gas phase, atoms numbered as in the SMILES, hydrogens last, ±0.1 kcal/mol)

## NC(=O)C/C=C\c1ccc(F)cc1

conformer: shape, energy above the lowest (kcal/mol)
1: H14-N1-C2-O3 1°; N1-C2-C4-C5 -93°; C2-C4-C5-C6 -106°; C5-C6-C7-C8 -141°, 0.00
2: H14-N1-C2-O3 175°; N1-C2-C4-C5 -109°; C2-C4-C5-C6 -106°; C5-C6-C7-C8 -139°, 0.08
3: H14-N1-C2-O3 171°; N1-C2-C4-C5 -141°; C2-C4-C5-C6 112°; C5-C6-C7-C8 -45°, 1.06
4: H14-N1-C2-O3 -10°; N1-C2-C4-C5 -82°; C2-C4-C5-C6 99°; C5-C6-C7-C8 -124°, 1.08

## N/C=C/CB(O)O

1: H8-N1-C2-C3 18°; C2-C3-C4-B5 -101°; C3-C4-B5-O6 -161°; C4-B5-O6-H14 -178°; C4-B5-O7-H15 -2°, 0.00
2: H8-N1-C2-C3 148°; C2-C3-C4-B5 107°; C3-C4-B5-O6 160°; C4-B5-O6-H14 -2°; C4-B5-O7-H15 2°, 2.28
3: H8-N1-C2-C3 -143°; C2-C3-C4-B5 117°; C3-C4-B5-O6 -128°; C4-B5-O6-H14 -179°; C4-B5-O7-H15 -179°, 5.05
4: H8-N1-C2-C3 143°; C2-C3-C4-B5 -116°; C3-C4-B5-O6 -61°; C4-B5-O6-H14 178°; C4-B5-O7-H15 -179°, 5.05

15
N/C=C/CB(O)O conformer 1, 0.00 kcal/mol
N 0.9357 -2.4280 1.1048
C 0.8018 -1.4009 0.1631
C -0.3298 -0.7557 -0.1391
C -0.3943 0.4493 -1.0316
B -0.5216 1.8118 -0.2420
O -0.9829 2.9206 -0.8845
O -0.1521 1.9247 1.0667
H 0.0616 -2.8621 1.3569
H 1.6153 -3.1249 0.8482
H 1.7373 -1.0963 -0.2921
H -1.2543 -1.0826 0.3289
H -1.2098 0.3640 -1.7517
H 0.5217 0.5118 -1.6291
H -0.9794 3.6886 -0.3092
H 0.1507 1.0798 1.4107

15
N/C=C/CB(O)O conformer 2, 2.28 kcal/mol
N 1.0353 -0.0660 -2.6917
C 0.7134 -0.4682 -1.3932
C -0.3547 -0.0734 -0.6914
C -0.7000 -0.5925 0.6743
B -0.4286 0.4531 1.8383
O -1.0117 0.3691 3.0680
O 0.4437 1.4809 1.6685
H 2.0229 -0.0139 -2.8751
H 0.5659 0.7727 -2.9929
H 1.3758 -1.2252 -0.9899
H -1.0109 0.6791 -1.1195
H -0.0947 -1.4805 0.8879
H -1.7393 -0.9332 0.7018
H -1.6210 -0.3643 3.1367
H 0.8039 1.4623 0.7782

15
N/C=C/CB(O)O conformer 3, 5.05 kcal/mol
N -0.0048 -1.4097 -2.6165
C 0.0225 -0.2912 -1.7689
C 0.5662 -0.2505 -0.5505
C 0.4457 0.9293 0.3733
B -0.3199 0.5758 1.7004
O -1.3702 1.3632 2.0851
O 0.1094 -0.5084 2.4183
H 0.1079 -1.1744 -3.5892
H 0.6575 -2.1226 -2.3526
H -0.5151 0.5669 -2.1547
H 1.0910 -1.1233 -0.1757
H -0.0530 1.7551 -0.1347
H 1.4460 1.2826 0.6477
H -1.7925 1.1050 2.9055
H -0.3907 -0.6979 3.2124

15
N/C=C/CB(O)O conformer 4, 5.05 kcal/mol
N 1.5921 1.3350 -2.0946
C 0.9595 0.2456 -1.4760
C 0.8068 0.0785 -0.1602
C -0.0058 -1.0310 0.4498
B -1.2371 -0.4615 1.2448
O -0.9822 0.3739 2.2996
O -2.4987 -0.8101 0.8489
H 2.1173 1.0775 -2.9144
H 2.1713 1.8670 -1.4638
H 0.5146 -0.4576 -2.1698
H 1.2514 0.7988 0.5195
H -0.3443 -1.7166 -0.3270
H 0.6198 -1.6044 1.1413
H -1.7560 0.7225 2.7432
H -3.2088 -0.4178 1.3586

## N/C=C\CB(O)O

1: H8-N1-C2-C3 41°; C2-C3-C4-B5 71°; C3-C4-B5-O6 -47°; C4-B5-O6-H14 0°; C4-B5-O7-H15 179°, 0.00
2: H8-N1-C2-C3 162°; C2-C3-C4-B5 -80°; C3-C4-B5-O6 85°; C4-B5-O6-H14 -176°; C4-B5-O7-H15 176°; hydrogen bond N1-H···O6 2.26 Å, 5.15
3: H8-N1-C2-C3 144°; C2-C3-C4-B5 76°; C3-C4-B5-O6 -94°; C4-B5-O6-H14 174°; C4-B5-O7-H15 -176°, 6.00
4: H8-N1-C2-C3 -152°; C2-C3-C4-B5 180°; C3-C4-B5-O6 5°; C4-B5-O6-H14 179°; C4-B5-O7-H15 -179°, 6.58

15
N/C=C\CB(O)O conformer 1, 0.00 kcal/mol
N 0.2330 1.9284 0.2167
C -1.0595 1.3528 0.1640
C -1.2939 0.1311 -0.3206
C -0.2241 -0.7690 -0.8771
B 0.7419 -1.3532 0.2392
O 1.2946 -0.5905 1.2211
O 1.0499 -2.6812 0.2009
H 0.7787 1.7413 -0.6139
H 0.2143 2.9210 0.3846
H -1.8475 1.9409 0.6110
H -2.3063 -0.2416 -0.2676
H 0.3990 -0.2188 -1.5952
H -0.6688 -1.5869 -1.4402
H 1.0328 0.3392 1.1687
H 1.6558 -2.9134 0.9087

15
N/C=C\CB(O)O conformer 2, 5.15 kcal/mol
N 0.1325 0.9405 1.9174
C -0.8929 1.2114 1.0098
C -1.3190 0.3652 0.0632
C -0.7068 -0.9960 -0.1751
B 0.6097 -0.8212 -1.0103
O 1.7659 -0.5379 -0.3210
O 0.5554 -0.9102 -2.3725
H 0.5110 1.7588 2.3606
H 0.8671 0.3549 1.5503
H -1.3965 2.1572 1.1558
H -2.1404 0.6794 -0.5633
H -1.4153 -1.6286 -0.7065
H -0.4862 -1.4695 0.7851
H 2.5378 -0.3721 -0.8638
H 1.3779 -0.7322 -2.8297

15
N/C=C\CB(O)O conformer 3, 6.00 kcal/mol
N 1.3819 1.3753 0.7450
C 1.7874 0.2506 0.0298
C 1.0518 -0.8469 -0.1920
C -0.3164 -1.0879 0.4023
B -1.3911 -0.2325 -0.3602
O -1.7085 0.9948 0.1620
O -1.9329 -0.7254 -1.5140
H 2.0997 1.8129 1.2960
H 0.5106 1.2858 1.2419
H 2.7692 0.3403 -0.4152
H 1.4584 -1.5935 -0.8581
H -0.3145 -0.8171 1.4621
H -0.5563 -2.1478 0.3356
H -2.3033 1.5267 -0.3680
H -2.5361 -0.1353 -1.9671

15
N/C=C\CB(O)O conformer 4, 6.58 kcal/mol
N 0.7986 -2.5816 -0.4277
C 0.0589 -1.6971 -1.2163
C -0.2910 -0.4602 -0.8476
C 0.1387 0.1541 0.4540
B -0.3623 1.6161 0.7277
O -1.2233 2.2069 -0.1542
O 0.0927 2.2341 1.8621
H 1.3412 -3.2487 -0.9485
H 1.3520 -2.1373 0.2871
H -0.2839 -2.1122 -2.1539
H -0.9225 0.1104 -1.5116
H 1.2328 0.1634 0.5442
H -0.1940 -0.4623 1.2994
H -1.4973 3.0947 0.0776
H -0.2405 3.1196 2.0078